# Calculated isomers (gas phase, 298.15 K, ±1.1 kJ/mol)

## C12H24BN2O4PS

isomer	relative enthalpy (kJ/mol)
COC(=O)[C@@]1(P(C)C)S[C@H]2NC[C@@H](B(O)O)[C@H]2[C@H]1N(C)C	0
COC(=O)[C@@]1(P(C)C)S[C@@H]2NC[C@H](B(O)O)[C@@H]2[C@H]1N(C)C	8
COC(=O)[C@@]1(P(C)C)S[C@H]2NC[C@@H](B(O)O)[C@H]2[C@@H]1N(C)C	11

## C11H16O2

isomer	relative enthalpy (kJ/mol)
C=CO[C@@H](/C=C/C(=C)C)CC(C)=O	0
C=CO[C@@H](/C=C\C(=C)C)CC(C)=O	16

## C9H14O3S

isomer	relative enthalpy (kJ/mol)
C=C[C@@H](OC(=O)CC(=C)C)[S@@](C)=O	0
C=C[C@@H](OC(=O)CC(=C)C)[S@](C)=O	2

## C6H6N2O2

isomer	relative enthalpy (kJ/mol)
NC(=O)n1ccc(=O)cc1	0
CC#C[C@@H](NC#N)C(=O)O	208
C#C[C@@H](N)C(=O)OCC#N	256